## Computed vibrations of CO/N=C/c1nc2c(o1)[C@@H]([C@H](Cl)COC(F)(F)F)NCO2, C10H11ClF3N3O4 (gas phase, harmonic)

Frequencies (harmonic, cm-1): 11, 16, 30, 49, 56, 79, 90, 107, 115, 154, 168, 184, 201, 220, 231, 270, 280, 306, 322, 354, 406, 409, 440, 459, 489, 522, 537, 571, 619, 625, 645, 668, 692, 712, 734, 746, 805, 839, 874, 907, 943, 944, 967, 968, 994, 1023, 1080, 1094, 1111, 1127, 1157, 1180, 1184, 1199, 1202, 1216, 1252, 1258, 1274, 1276, 1290, 1311, 1314, 1340, 1358, 1371, 1378, 1411, 1441, 1468, 1471, 1492, 1505, 1516, 1517, 1530, 1562, 1664, 1693, 3040, 3047, 3063, 3083, 3108, 3128, 3150, 3164, 3169, 3171, 3509
Zero-point energy: 143.9 kcal/mol
Entropy at 298.15 K (vibrations below 60 cm^-1 counted as 60): 609.1 J/(mol K)
Rotational constants (GHz): 0.249, 0.241, 0.147